Bond lengths and angles, computed (isolated molecules, atoms numbered as in the SMILES, hydrogens last):

COc1ccc(CC(=O)SC)cc1:

{"bond": "C1-O2", "length_angstrom": 1.413}
{"bond": "O2-C3", "length_angstrom": 1.359}
{"bond": "C3:C4", "length_angstrom": 1.397}
{"bond": "C4:C5", "length_angstrom": 1.382}
{"bond": "C5:C6", "length_angstrom": 1.399}
{"bond": "C6-C7", "length_angstrom": 1.508}
{"bond": "C7-C8", "length_angstrom": 1.516}
{"bond": "C8=O9", "length_angstrom": 1.207}
{"bond": "C8-S10", "length_angstrom": 1.768}
{"bond": "S10-C11", "length_angstrom": 1.797}
{"bond": "C6:C12", "length_angstrom": 1.387}
{"bond": "C12:C13", "length_angstrom": 1.396}
{"bond": "C13:C3", "length_angstrom": 1.390}
{"bond": "C1-H14", "length_angstrom": 1.085}
{"bond": "C1-H15", "length_angstrom": 1.091}
{"bond": "C1-H16", "length_angstrom": 1.091}
{"bond": "C4-H17", "length_angstrom": 1.080}
{"bond": "C5-H18", "length_angstrom": 1.082}
{"bond": "C7-H19", "length_angstrom": 1.090}
{"bond": "C7-H20", "length_angstrom": 1.090}
{"bond": "C11-H21", "length_angstrom": 1.086}
{"bond": "C11-H22", "length_angstrom": 1.086}
{"bond": "C11-H23", "length_angstrom": 1.085}
{"bond": "C12-H24", "length_angstrom": 1.082}
{"bond": "C13-H25", "length_angstrom": 1.079}

{"angle": "C1-O2-C3", "value_degrees": 116.9}
{"angle": "O2-C3-C4", "value_degrees": 115.7}
{"angle": "O2-C3-C13", "value_degrees": 124.5}
{"angle": "C4-C3-C13", "value_degrees": 119.8}
{"angle": "C3-C4-C5", "value_degrees": 120.1}
{"angle": "C4-C5-C6", "value_degrees": 120.8}
{"angle": "C5-C6-C7", "value_degrees": 120.4}
{"angle": "C5-C6-C12", "value_degrees": 118.5}
{"angle": "C7-C6-C12", "value_degrees": 121.1}
{"angle": "C6-C7-C8", "value_degrees": 110.0}
{"angle": "C7-C8-O9", "value_degrees": 123.5}
{"angle": "C7-C8-S10", "value_degrees": 113.3}
{"angle": "O9-C8-S10", "value_degrees": 123.2}
{"angle": "C8-S10-C11", "value_degrees": 99.0}

COc1ccc(CC(=O)SCC(C)C)cc1:

{"bond": "C1-O2", "length_angstrom": 1.414}
{"bond": "O2-C3", "length_angstrom": 1.359}
{"bond": "C3:C4", "length_angstrom": 1.390}
{"bond": "C4:C5", "length_angstrom": 1.396}
{"bond": "C5:C6", "length_angstrom": 1.387}
{"bond": "C6-C7", "length_angstrom": 1.509}
{"bond": "C7-C8", "length_angstrom": 1.515}
{"bond": "C8=O9", "length_angstrom": 1.207}
{"bond": "C8-S10", "length_angstrom": 1.773}
{"bond": "S10-C11", "length_angstrom": 1.805}
{"bond": "C11-C12", "length_angstrom": 1.527}
{"bond": "C12-C13", "length_angstrom": 1.525}
{"bond": "C12-C14", "length_angstrom": 1.523}
{"bond": "C6:C15", "length_angstrom": 1.399}
{"bond": "C15:C16", "length_angstrom": 1.382}
{"bond": "C16:C3", "length_angstrom": 1.397}
{"bond": "C1-H17", "length_angstrom": 1.085}
{"bond": "C1-H18", "length_angstrom": 1.091}
{"bond": "C1-H19", "length_angstrom": 1.091}
{"bond": "C4-H20", "length_angstrom": 1.079}
{"bond": "C5-H21", "length_angstrom": 1.082}
{"bond": "C7-H22", "length_angstrom": 1.090}
{"bond": "C7-H23", "length_angstrom": 1.089}
{"bond": "C11-H24", "length_angstrom": 1.089}
{"bond": "C11-H25", "length_angstrom": 1.091}
{"bond": "C12-H26", "length_angstrom": 1.094}
{"bond": "C13-H27", "length_angstrom": 1.091}
{"bond": "C13-H28", "length_angstrom": 1.090}
{"bond": "C13-H29", "length_angstrom": 1.089}
{"bond": "C14-H30", "length_angstrom": 1.090}
{"bond": "C14-H31", "length_angstrom": 1.091}
{"bond": "C14-H32", "length_angstrom": 1.090}
{"bond": "C15-H33", "length_angstrom": 1.082}
{"bond": "C16-H34", "length_angstrom": 1.081}

{"angle": "C1-O2-C3", "value_degrees": 116.8}
{"angle": "O2-C3-C4", "value_degrees": 124.5}
{"angle": "O2-C3-C16", "value_degrees": 115.7}
{"angle": "C4-C3-C16", "value_degrees": 119.8}
{"angle": "C3-C4-C5", "value_degrees": 119.3}
{"angle": "C4-C5-C6", "value_degrees": 121.5}
{"angle": "C5-C6-C7", "value_degrees": 121.1}
{"angle": "C5-C6-C15", "value_degrees": 118.4}
{"angle": "C7-C6-C15", "value_degrees": 120.4}
{"angle": "C6-C7-C8", "value_degrees": 109.2}
{"angle": "C7-C8-O9", "value_degrees": 123.1}
{"angle": "C7-C8-S10", "value_degrees": 112.8}
{"angle": "O9-C8-S10", "value_degrees": 124.1}
{"angle": "C8-S10-C11", "value_degrees": 100.4}

COc1ccc(CC(=O)SCCC(C)=O)cc1:

{"bond": "C1-O2", "length_angstrom": 1.414}
{"bond": "O2-C3", "length_angstrom": 1.359}
{"bond": "C3:C4", "length_angstrom": 1.392}
{"bond": "C4:C5", "length_angstrom": 1.394}
{"bond": "C5:C6", "length_angstrom": 1.389}
{"bond": "C6-C7", "length_angstrom": 1.508}
{"bond": "C7-C8", "length_angstrom": 1.516}
{"bond": "C8=O9", "length_angstrom": 1.207}
{"bond": "C8-S10", "length_angstrom": 1.770}
{"bond": "S10-C11", "length_angstrom": 1.803}
{"bond": "C11-C12", "length_angstrom": 1.516}
{"bond": "C12-C13", "length_angstrom": 1.513}
{"bond": "C13-C14", "length_angstrom": 1.506}
{"bond": "C13=O15", "length_angstrom": 1.211}
{"bond": "C6:C16", "length_angstrom": 1.397}
{"bond": "C16:C17", "length_angstrom": 1.384}
{"bond": "C17:C3", "length_angstrom": 1.396}
{"bond": "C1-H18", "length_angstrom": 1.091}
{"bond": "C1-H19", "length_angstrom": 1.091}
{"bond": "C1-H20", "length_angstrom": 1.084}
{"bond": "C4-H21", "length_angstrom": 1.079}
{"bond": "C5-H22", "length_angstrom": 1.082}
{"bond": "C7-H23", "length_angstrom": 1.089}
{"bond": "C7-H24", "length_angstrom": 1.090}
{"bond": "C11-H25", "length_angstrom": 1.087}
{"bond": "C11-H26", "length_angstrom": 1.087}
{"bond": "C12-H27", "length_angstrom": 1.092}
{"bond": "C12-H28", "length_angstrom": 1.093}
{"bond": "C14-H29", "length_angstrom": 1.090}
{"bond": "C14-H30", "length_angstrom": 1.091}
{"bond": "C14-H31", "length_angstrom": 1.085}
{"bond": "C16-H32", "length_angstrom": 1.082}
{"bond": "C17-H33", "length_angstrom": 1.080}

{"angle": "C1-O2-C3", "value_degrees": 117.0}
{"angle": "O2-C3-C4", "value_degrees": 124.5}
{"angle": "O2-C3-C17", "value_degrees": 115.8}
{"angle": "C4-C3-C17", "value_degrees": 119.8}
{"angle": "C3-C4-C5", "value_degrees": 119.5}
{"angle": "C4-C5-C6", "value_degrees": 121.3}
{"angle": "C5-C6-C7", "value_degrees": 120.6}
{"angle": "C5-C6-C16", "value_degrees": 118.4}
{"angle": "C7-C6-C16", "value_degrees": 120.9}
{"angle": "C6-C7-C8", "value_degrees": 109.3}
{"angle": "C7-C8-O9", "value_degrees": 123.3}
{"angle": "C7-C8-S10", "value_degrees": 113.3}
{"angle": "O9-C8-S10", "value_degrees": 123.4}
{"angle": "C8-S10-C11", "value_degrees": 99.4}

COc1ccc(CC(=O)SCCF)cc1:

{"bond": "C1-O2", "length_angstrom": 1.414}
{"bond": "O2-C3", "length_angstrom": 1.358}
{"bond": "C3:C4", "length_angstrom": 1.393}
{"bond": "C4:C5", "length_angstrom": 1.393}
{"bond": "C5:C6", "length_angstrom": 1.390}
{"bond": "C6-C7", "length_angstrom": 1.509}
{"bond": "C7-C8", "length_angstrom": 1.514}
{"bond": "C8=O9", "length_angstrom": 1.206}
{"bond": "C8-S10", "length_angstrom": 1.777}
{"bond": "S10-C11", "length_angstrom": 1.801}
{"bond": "C11-C12", "length_angstrom": 1.511}
{"bond": "C12-F13", "length_angstrom": 1.388}
{"bond": "C6:C14", "length_angstrom": 1.396}
{"bond": "C14:C15", "length_angstrom": 1.384}
{"bond": "C15:C3", "length_angstrom": 1.395}
{"bond": "C1-H16", "length_angstrom": 1.091}
{"bond": "C1-H17", "length_angstrom": 1.085}
{"bond": "C1-H18", "length_angstrom": 1.091}
{"bond": "C4-H19", "length_angstrom": 1.079}
{"bond": "C5-H20", "length_angstrom": 1.082}
{"bond": "C7-H21", "length_angstrom": 1.089}
{"bond": "C7-H22", "length_angstrom": 1.089}
{"bond": "C11-H23", "length_angstrom": 1.088}
{"bond": "C11-H24", "length_angstrom": 1.087}
{"bond": "C12-H25", "length_angstrom": 1.088}
{"bond": "C12-H26", "length_angstrom": 1.089}
{"bond": "C14-H27", "length_angstrom": 1.082}
{"bond": "C15-H28", "length_angstrom": 1.080}

{"angle": "C1-O2-C3", "value_degrees": 117.0}
{"angle": "O2-C3-C4", "value_degrees": 124.5}
{"angle": "O2-C3-C15", "value_degrees": 115.8}
{"angle": "C4-C3-C15", "value_degrees": 119.8}
{"angle": "C3-C4-C5", "value_degrees": 119.5}
{"angle": "C4-C5-C6", "value_degrees": 121.3}
{"angle": "C5-C6-C7", "value_degrees": 120.6}
{"angle": "C5-C6-C14", "value_degrees": 118.5}
{"angle": "C7-C6-C14", "value_degrees": 120.9}
{"angle": "C6-C7-C8", "value_degrees": 109.4}
{"angle": "C7-C8-O9", "value_degrees": 123.6}
{"angle": "C7-C8-S10", "value_degrees": 113.1}
{"angle": "O9-C8-S10", "value_degrees": 123.2}
{"angle": "C8-S10-C11", "value_degrees": 99.2}

COc1ccc(CSC(=O)CBr)cc1:

{"bond": "C1-O2", "length_angstrom": 1.414}
{"bond": "O2-C3", "length_angstrom": 1.359}
{"bond": "C3:C4", "length_angstrom": 1.397}
{"bond": "C4:C5", "length_angstrom": 1.382}
{"bond": "C5:C6", "length_angstrom": 1.398}
{"bond": "C6-C7", "length_angstrom": 1.498}
{"bond": "C7-S8", "length_angstrom": 1.819}
{"bond": "S8-C9", "length_angstrom": 1.762}
{"bond": "C9=O10", "length_angstrom": 1.207}
{"bond": "C9-C11", "length_angstrom": 1.512}
{"bond": "C11-Br12", "length_angstrom": 1.939}
{"bond": "C6:C13", "length_angstrom": 1.389}
{"bond": "C13:C14", "length_angstrom": 1.395}
{"bond": "C14:C3", "length_angstrom": 1.391}
{"bond": "C1-H15", "length_angstrom": 1.091}
{"bond": "C1-H16", "length_angstrom": 1.084}
{"bond": "C1-H17", "length_angstrom": 1.091}
{"bond": "C4-H18", "length_angstrom": 1.080}
{"bond": "C5-H19", "length_angstrom": 1.083}
{"bond": "C7-H20", "length_angstrom": 1.088}
{"bond": "C7-H21", "length_angstrom": 1.089}
{"bond": "C11-H22", "length_angstrom": 1.085}
{"bond": "C11-H23", "length_angstrom": 1.084}
{"bond": "C13-H24", "length_angstrom": 1.081}
{"bond": "C14-H25", "length_angstrom": 1.079}

{"angle": "C1-O2-C3", "value_degrees": 116.8}
{"angle": "O2-C3-C4", "value_degrees": 115.7}
{"angle": "O2-C3-C14", "value_degrees": 124.5}
{"angle": "C4-C3-C14", "value_degrees": 119.8}
{"angle": "C3-C4-C5", "value_degrees": 120.0}
{"angle": "C4-C5-C6", "value_degrees": 121.0}
{"angle": "C5-C6-C7", "value_degrees": 120.7}
{"angle": "C5-C6-C13", "value_degrees": 118.4}
{"angle": "C7-C6-C13", "value_degrees": 120.9}
{"angle": "C6-C7-S8", "value_degrees": 113.2}
{"angle": "C7-S8-C9", "value_degrees": 99.6}
{"angle": "S8-C9-O10", "value_degrees": 124.7}
{"angle": "S8-C9-C11", "value_degrees": 112.7}
{"angle": "O10-C9-C11", "value_degrees": 122.6}

COc1ccc(CSC(=O)CC(C)C)cc1:

{"bond": "C1-O2", "length_angstrom": 1.414}
{"bond": "O2-C3", "length_angstrom": 1.360}
{"bond": "C3:C4", "length_angstrom": 1.395}
{"bond": "C4:C5", "length_angstrom": 1.384}
{"bond": "C5:C6", "length_angstrom": 1.397}
{"bond": "C6-C7", "length_angstrom": 1.499}
{"bond": "C7-S8", "length_angstrom": 1.818}
{"bond": "S8-C9", "length_angstrom": 1.769}
{"bond": "C9=O10", "length_angstrom": 1.209}
{"bond": "C9-C11", "length_angstrom": 1.509}
{"bond": "C11-C12", "length_angstrom": 1.532}
{"bond": "C12-C13", "length_angstrom": 1.524}
{"bond": "C12-C14", "length_angstrom": 1.522}
{"bond": "C6:C15", "length_angstrom": 1.391}
{"bond": "C15:C16", "length_angstrom": 1.394}
{"bond": "C16:C3", "length_angstrom": 1.392}
{"bond": "C1-H17", "length_angstrom": 1.091}
{"bond": "C1-H18", "length_angstrom": 1.085}
{"bond": "C1-H19", "length_angstrom": 1.091}
{"bond": "C4-H20", "length_angstrom": 1.080}
{"bond": "C5-H21", "length_angstrom": 1.083}
{"bond": "C7-H22", "length_angstrom": 1.088}
{"bond": "C7-H23", "length_angstrom": 1.089}
{"bond": "C11-H24", "length_angstrom": 1.092}
{"bond": "C11-H25", "length_angstrom": 1.092}
{"bond": "C12-H26", "length_angstrom": 1.092}
{"bond": "C13-H27", "length_angstrom": 1.092}
{"bond": "C13-H28", "length_angstrom": 1.090}
{"bond": "C13-H29", "length_angstrom": 1.090}
{"bond": "C14-H30", "length_angstrom": 1.090}
{"bond": "C14-H31", "length_angstrom": 1.090}
{"bond": "C14-H32", "length_angstrom": 1.092}
{"bond": "C15-H33", "length_angstrom": 1.082}
{"bond": "C16-H34", "length_angstrom": 1.079}

{"angle": "C1-O2-C3", "value_degrees": 116.9}
{"angle": "O2-C3-C4", "value_degrees": 115.7}
{"angle": "O2-C3-C16", "value_degrees": 124.5}
{"angle": "C4-C3-C16", "value_degrees": 119.8}
{"angle": "C3-C4-C5", "value_degrees": 119.9}
{"angle": "C4-C5-C6", "value_degrees": 121.1}
{"angle": "C5-C6-C7", "value_degrees": 120.7}
{"angle": "C5-C6-C15", "value_degrees": 118.4}
{"angle": "C7-C6-C15", "value_degrees": 120.9}
{"angle": "C6-C7-S8", "value_degrees": 113.0}
{"angle": "C7-S8-C9", "value_degrees": 100.0}
{"angle": "S8-C9-O10", "value_degrees": 123.6}
{"angle": "S8-C9-C11", "value_degrees": 113.6}
{"angle": "O10-C9-C11", "value_degrees": 122.8}